Enthalpies of homolysis of Brc1cccc(CCC2CC2)c1, computed (isolated molecules, 298.15 K, ±2 kJ/mol):

bond: radicals formed; enthalpy of homolysis (kJ/mol)
- C-C: [CH2]c1cccc(Br)c1 + [CH2]C1CC1; 314.7
- C-Br: [Br] (bromine atom) + [c]1cccc(CCC2CC2)c1; 344.3
- C-H: Brc1cccc([CH]CC2CC2)c1 + [H] (hydrogen atom); 371.5
- C-H: Brc1cccc(C[CH]C2CC2)c1 + [H] (hydrogen atom); 407.4
- C-C: [CH2]Cc1cccc(Br)c1 + [CH]1CC1; 415.5
- C-C: Brc1c[c]ccc1 + [CH2]CC1CC1; 433.4
- C-H: Brc1cccc(CC[C]2CC2)c1 + [H] (hydrogen atom); 444.4
- C-H: Brc1cccc(CCC2[CH]C2)c1 + [H] (hydrogen atom); 455.5
- C-H: Brc1c[c]cc(CCC2CC2)c1 + [H] (hydrogen atom); 471.0
- C-H: Brc1cc[c]c(CCC2CC2)c1 + [H] (hydrogen atom); 473.3
- C-H: Brc1[c]c(CCC2CC2)ccc1 + [H] (hydrogen atom); 476.1
- C-H: Brc1[c]ccc(CCC2CC2)c1 + [H] (hydrogen atom); 478.1